# Conformers, calculated (isolated molecules, atoms numbered as in the SMILES, hydrogens last, from a machine-learned potential, ±0.4 kJ/mol)

## CS(=O)(=O)NCCO

{"conformer": "1", "shape": "C1-S2-N5-C6 109°; S2-N5-C6-C7 -85°; N5-C6-C7-O8 60°; C6-C7-O8-H17 40°; hydrogen bond O8-H···O3 2.24 Å", "relative_energy_kj_per_mol": 0.00}
{"conformer": "2", "shape": "C1-S2-N5-C6 157°; S2-N5-C6-C7 59°; N5-C6-C7-O8 47°; C6-C7-O8-H17 -88°; hydrogen bond O8-H···O3 2.22 Å", "relative_energy_kj_per_mol": 0.62}
{"conformer": "3", "shape": "C1-S2-N5-C6 101°; S2-N5-C6-C7 85°; N5-C6-C7-O8 60°; C6-C7-O8-H17 -163°", "relative_energy_kj_per_mol": 0.82}
{"conformer": "4", "shape": "C1-S2-N5-C6 -91°; S2-N5-C6-C7 -84°; N5-C6-C7-O8 82°; C6-C7-O8-H17 -41°; hydrogen bond O8-H···O3 1.92 Å", "relative_energy_kj_per_mol": 2.99}

## CS(=O)(=O)NCN

{"conformer": "1", "shape": "C1-S2-N5-C6 99°; S2-N5-C6-N7 71°; N5-C6-N7-H14 -58°", "relative_energy_kj_per_mol": 0.00}
{"conformer": "2", "shape": "C1-S2-N5-C6 -100°; S2-N5-C6-N7 61°; N5-C6-N7-H14 146°", "relative_energy_kj_per_mol": 10.06}
{"conformer": "3", "shape": "C1-S2-N5-C6 95°; S2-N5-C6-N7 -169°; N5-C6-N7-H14 -69°", "relative_energy_kj_per_mol": 10.96}
{"conformer": "4", "shape": "C1-S2-N5-C6 -100°; S2-N5-C6-N7 147°; N5-C6-N7-H14 -55°", "relative_energy_kj_per_mol": 11.56}
{"conformer": "5", "shape": "C1-S2-N5-C6 -96°; S2-N5-C6-N7 179°; N5-C6-N7-H14 166°", "relative_energy_kj_per_mol": 11.85}

## CSCNS(=O)(=O)CC(=O)O

{"conformer": "1", "shape": "C1-S2-C3-N4 69°; S2-C3-N4-S5 78°; C3-N4-S5-O6 167°; N4-S5-C8-C9 -63°; S5-C8-C9-O10 46°", "relative_energy_kj_per_mol": 0.00}
{"conformer": "2", "shape": "C1-S2-C3-N4 -68°; S2-C3-N4-S5 110°; C3-N4-S5-O6 -144°; N4-S5-C8-C9 -64°; S5-C8-C9-O10 30°", "relative_energy_kj_per_mol": 10.28}
{"conformer": "3", "shape": "C1-S2-C3-N4 -69°; S2-C3-N4-S5 163°; C3-N4-S5-O6 11°; N4-S5-C8-C9 59°; S5-C8-C9-O10 -132°; hydrogen bond O11-H···O6 1.89 Å", "relative_energy_kj_per_mol": 13.84}
{"conformer": "4", "shape": "C1-S2-C3-N4 67°; S2-C3-N4-S5 -142°; C3-N4-S5-O6 42°; N4-S5-C8-C9 -58°; S5-C8-C9-O10 134°; hydrogen bond O11-H···O7 1.89 Å", "relative_energy_kj_per_mol": 14.38}
{"conformer": "5", "shape": "C1-S2-C3-N4 80°; S2-C3-N4-S5 -175°; C3-N4-S5-O6 -43°; N4-S5-C8-C9 63°; S5-C8-C9-O10 -60°", "relative_energy_kj_per_mol": 14.87}

## CSCNS(=O)(=O)CC(C)(C)C

{"conformer": "1", "shape": "C1-S2-C3-N4 67°; S2-C3-N4-S5 -106°; C3-N4-S5-O6 140°; N4-S5-C8-C9 177°; S5-C8-C9-C10 175°", "relative_energy_kj_per_mol": 0.00}
{"conformer": "2", "shape": "C1-S2-C3-N4 -66°; S2-C3-N4-S5 103°; C3-N4-S5-O6 -134°; N4-S5-C8-C9 177°; S5-C8-C9-C10 57°", "relative_energy_kj_per_mol": 0.09}
{"conformer": "3", "shape": "C1-S2-C3-N4 -65°; S2-C3-N4-S5 153°; C3-N4-S5-O6 -47°; N4-S5-C8-C9 78°; S5-C8-C9-C10 -49°", "relative_energy_kj_per_mol": 2.98}
{"conformer": "4", "shape": "C1-S2-C3-N4 -66°; S2-C3-N4-S5 169°; C3-N4-S5-O6 150°; N4-S5-C8-C9 174°; S5-C8-C9-C10 54°", "relative_energy_kj_per_mol": 4.88}
{"conformer": "5", "shape": "C1-S2-C3-N4 -67°; S2-C3-N4-S5 179°; C3-N4-S5-O6 18°; N4-S5-C8-C9 -81°; S5-C8-C9-C10 170°", "relative_energy_kj_per_mol": 6.23}

## CSCNS(=O)(=O)CC(C)=O

{"conformer": "1", "shape": "C1-S2-C3-N4 66°; S2-C3-N4-S5 -154°; C3-N4-S5-O6 -178°; N4-S5-C8-C9 -62°; S5-C8-C9-C10 -100°", "relative_energy_kj_per_mol": 0.00}
{"conformer": "2", "shape": "C1-S2-C3-N4 -68°; S2-C3-N4-S5 179°; C3-N4-S5-O6 163°; N4-S5-C8-C9 -45°; S5-C8-C9-C10 -74°", "relative_energy_kj_per_mol": 7.07}
{"conformer": "3", "shape": "C1-S2-C3-N4 -84°; S2-C3-N4-S5 168°; C3-N4-S5-O6 41°; N4-S5-C8-C9 -66°; S5-C8-C9-C10 -99°", "relative_energy_kj_per_mol": 7.17}
{"conformer": "4", "shape": "C1-S2-C3-N4 -80°; S2-C3-N4-S5 177°; C3-N4-S5-O6 179°; N4-S5-C8-C9 -63°; S5-C8-C9-C10 -100°", "relative_energy_kj_per_mol": 7.35}

## CSCNS(=O)(=O)CCN

{"conformer": "1", "shape": "C1-S2-C3-N4 67°; S2-C3-N4-S5 -107°; C3-N4-S5-O6 11°; N4-S5-C8-C9 175°; S5-C8-C9-N10 -79°; hydrogen bond N10-H···O6 2.28 Å", "relative_energy_kj_per_mol": 0.00}
{"conformer": "2", "shape": "C1-S2-C3-N4 -68°; S2-C3-N4-S5 168°; C3-N4-S5-O6 -58°; N4-S5-C8-C9 -75°; S5-C8-C9-N10 66°; hydrogen bond N4-H···N10 2.16 Å", "relative_energy_kj_per_mol": 2.97}
{"conformer": "3", "shape": "C1-S2-C3-N4 -66°; S2-C3-N4-S5 171°; C3-N4-S5-O6 151°; N4-S5-C8-C9 173°; S5-C8-C9-N10 -79°; hydrogen bond N10-H···O7 2.26 Å", "relative_energy_kj_per_mol": 4.69}
{"conformer": "4", "shape": "C1-S2-C3-N4 -67°; S2-C3-N4-S5 103°; C3-N4-S5-O6 -135°; N4-S5-C8-C9 177°; S5-C8-C9-N10 179°", "relative_energy_kj_per_mol": 4.92}
{"conformer": "5", "shape": "C1-S2-C3-N4 66°; S2-C3-N4-S5 -149°; C3-N4-S5-O6 178°; N4-S5-C8-C9 -63°; S5-C8-C9-N10 179°", "relative_energy_kj_per_mol": 7.91}